## Computed bond lengths and angles of CC#C/C=C/C=N\CCl (isolated molecules, atoms numbered as in the SMILES, hydrogens last)

bond: length (Å)
- C1-C2: 1.458
- C2#C3: 1.209
- C3-C4: 1.419
- C4=C5: 1.347
- C5-C6: 1.456
- C6=N7: 1.280
- N7-C8: 1.441
- C8-Cl9: 1.797

angle: value (degrees)
- C1-C2-C3: 179.4
- C2-C3-C4: 178.7
- C3-C4-C5: 124.0
- C4-C5-C6: 119.8
- C5-C6-N7: 128.7
- C6-N7-C8: 118.0
- N7-C8-Cl9: 112.1